Geometry (calculated, gas phase, Å, at the energy minimum):

33
C15H15NO2
C -1.0272 0.1095 -1.1824
H -0.7646 4.4857 -1.7794
H 0.2799 3.6745 -0.4871
H -2.9900 1.5585 2.3248
C 2.9138 -0.7105 1.8386
H -0.7914 -3.3912 -3.0964
H -0.2115 0.2892 -1.8857
C 1.7724 -1.1318 -0.2375
C 2.9553 -0.9679 0.4662
H -0.3009 1.5007 0.3199
C -1.3909 2.5781 -1.1535
H -0.4400 -0.7129 2.2889
H 1.6613 -0.4245 3.5574
H -0.5562 -3.3314 -0.7035
O -3.4567 0.7688 0.2486
C 1.6869 -0.6228 2.4959
H -2.2550 2.5558 -1.8085
N 5.1191 -0.3990 3.1655
H 3.9094 -1.0409 -0.0353
C -1.1814 1.3530 -0.3048
C -0.7491 -1.1688 -0.3862
C 0.5104 -0.7896 1.7776
O -2.1530 1.6383 1.8485
C -0.8352 -2.4484 -2.5713
C -0.7120 -2.4048 -1.2457
H 1.8049 -1.3421 -1.2984
H -1.5634 -1.3030 0.3340
C -2.3888 1.2029 0.5950
H -0.9893 -1.5605 -3.1677
H -1.9445 -0.0197 -1.7584
C 4.1339 -0.5391 2.5730
C 0.5364 -1.0416 0.4067
C -0.5828 3.6353 -1.1387
SMILES: C=C[C@H](C[C@@H](C=C)c1ccc(C#N)cc1)C(=O)O

34
C15H16N2O
H 1.2201 0.7171 1.8908
H 0.1287 -0.2947 3.8554
C -0.4411 -0.0898 2.9608
H -1.3522 -2.1810 -1.4044
C -1.0360 -1.7119 -2.3278
C -1.8028 -0.3994 2.9228
C 2.4014 -1.6271 -1.4741
C -1.9214 0.4275 0.6681
C 0.0966 1.3519 -0.5209
C 0.1666 0.4761 1.8512
N -2.9512 -1.4585 4.9915
C 1.3521 0.5794 -0.9477
H -0.6219 1.2904 -1.3453
H 0.4084 -0.5795 -3.3358
H 1.7744 1.0580 -1.8350
H 2.1195 0.6360 -0.1775
H 0.4369 4.6097 0.7382
H -3.5987 -0.3777 1.7484
H 3.1457 -3.3156 -2.3262
H -1.6945 -1.7930 -3.1808
C 0.1475 3.5692 0.7148
H -0.3820 3.1801 1.5735
H 0.6302 -1.3610 -0.3722
N 2.3209 -2.7541 -2.2235
H -2.4961 0.6267 -0.2267
C 1.0751 -0.8914 -1.2563
H 1.4463 -3.0711 -2.5957
C 0.4386 2.8090 -0.3393
O 3.4439 -1.2439 -0.9797
C -2.5457 -0.1377 1.7720
C 0.1201 -1.0513 -2.4008
C -0.5635 0.7409 0.6893
H 0.9717 3.2524 -1.1744
C -2.4375 -0.9857 4.0673
SMILES: C=C[C@@H](C[C@@H](C=C)C(N)=O)c1ccc(C#N)cc1

36
C14H19BO2
H -1.1111 1.0066 2.0059
C -1.6146 1.5561 -1.7694
H 2.8365 -1.9370 -0.6170
H -1.7524 1.7001 -2.8338
C -2.7096 1.6685 -0.9168
H 3.1708 3.1312 2.2136
C 0.8224 -1.7968 0.2676
O 0.2029 -3.2480 2.2651
O 0.7916 -4.3821 0.3024
C -0.1384 1.0604 0.0875
C -4.0727 2.0200 -1.4428
H -4.1828 1.7156 -2.4821
B 0.6132 -3.2047 0.9679
H -0.1634 -1.5382 -0.1439
H 3.4932 2.2789 0.6055
H 1.9252 0.6977 -0.2298
H -4.2434 3.0962 -1.3928
C -0.3479 1.2586 -1.2745
H 2.2352 -0.9020 1.6366
H 1.0973 -4.2325 -0.5962
C 1.4381 -2.0097 -2.1651
H -3.3360 1.5420 1.1312
C 1.7815 -1.9067 -0.8792
H 0.3999 -1.9655 -2.4704
C 1.7236 1.7254 1.6039
C 1.2329 -0.6961 1.2509
H 2.1829 -2.1211 -2.9403
H 1.1038 1.8858 2.4804
H 0.5617 -0.7093 2.1109
C 1.2337 0.7051 0.6171
H -4.8544 1.5354 -0.8603
C -2.4994 1.4666 0.4479
C 2.8553 2.4148 1.4693
H 0.4882 1.1695 -1.9565
H 0.0733 -4.1507 2.5649
C -1.2372 1.1659 0.9424
SMILES: C=C[C@@H](C[C@@H](C=C)B(O)O)c1ccc(C)cc1

39
C17H22
C -0.3350 -0.1110 1.1798
H 0.9265 3.2207 -3.8762
H -0.0794 -2.2347 1.0971
H -4.8240 -0.1932 2.9708
C -2.5416 0.6179 1.8649
H 3.4090 -0.6186 1.9923
H 1.5614 -0.7563 0.4923
C -2.9761 -0.7004 1.9963
H -0.8512 -1.8545 -1.9313
H -0.6376 0.3511 -1.4040
H -4.4260 -1.9115 3.0221
H 0.5989 -2.8522 -2.5046
C 1.0852 0.1929 0.7518
C 1.8630 0.8074 1.8811
H 0.6876 2.0758 -0.2282
C 0.9766 -0.8157 -2.1045
C 2.4411 -0.8630 -2.4283
H -0.9397 1.9450 1.3731
C -4.3875 -1.0148 2.4057
C 1.1325 1.1097 -0.4789
H 1.5841 3.0468 -2.1624
C 0.4050 0.5257 -1.6882
H 2.7066 -0.0839 -3.1441
C 0.1996 -1.8983 -2.1853
H -0.1758 1.0851 -3.7276
H 3.5157 0.7864 3.1887
C 2.9886 0.3004 2.3806
C 1.0014 2.6324 -2.9731
H 1.4612 1.7275 2.2948
C -2.0669 -1.7185 1.7163
H -2.3765 -2.7513 1.8158
H -3.2272 1.4271 2.0824
H 2.1788 1.3053 -0.7236
C -1.2431 0.9094 1.4633
H 2.7155 -1.8303 -2.8437
H 3.0447 -0.6941 -1.5339
C 0.3904 1.4519 -2.8774
H -5.0177 -1.1881 1.5322
C -0.7678 -1.4281 1.3140
SMILES: C=C[C@H](C[C@@H](C=C)c1ccc(C)cc1)C(=C)C

39
C16H21NO
H -0.3281 1.1776 1.2023
H 1.6882 1.6072 2.5703
C -1.4275 -1.0190 0.2176
C 3.8609 0.7505 -3.4330
C -3.1409 -2.8682 0.0319
H 4.2565 -0.2256 -3.7109
H -4.9439 1.5708 -0.3380
C 1.7508 1.3288 -2.1764
H 4.7108 1.4033 -3.2299
H -3.3726 -3.9096 -0.1348
H -4.4640 1.2947 1.3477
C 1.2170 0.6309 2.5250
H -3.0302 -0.3597 1.4265
H 4.2762 -0.6570 -1.1455
C -2.9377 0.9075 -0.1648
H -0.0187 1.7703 -1.0467
H 0.9878 -1.2141 3.5410
C 3.3379 -0.1165 -1.1255
C 2.9640 0.6500 -2.2315
H 0.3854 -1.7699 1.1110
C 1.4139 -0.2206 3.5311
H 1.4323 1.9210 -3.0248
H -3.9698 -2.1949 0.2014
H -1.0398 -0.6283 -0.7261
C -1.8821 -2.4362 0.0037
C 2.5280 -0.1912 -0.0012
O -2.3941 1.2376 -1.2053
C 0.4189 0.3797 1.2740
H -3.8688 2.7106 0.4570
H 2.8444 -0.7821 0.8496
N -2.5225 -0.1458 0.5862
C -4.1298 1.6583 0.3783
H 2.0188 0.0621 4.3805
C -0.3248 -0.9574 1.2793
H -1.0822 -3.1424 -0.1890
H 3.3250 1.1574 -4.2883
C 0.9334 1.2557 -1.0505
H -0.7861 -1.1319 2.2552
C 1.3133 0.4965 0.0525
SMILES: C=C[C@H](C[C@@H](C=C)c1ccc(C)cc1)NC(C)=O